**Effects of one substituent (calculated, isolated molecules, 298.15 K, machine-learned potential, ±0.5 kcal/mol)**

Bond dissociation enthalpy:

substituent          molecule                   product                            bond dissociation enthalpy (kcal/mol)
aminomethyl          NCCc1cccc(CN)c1            NCCc1c[c]cc(CN)c1 + [H]            112.3
4-aminophenyl        NCCc1cccc(-c2ccc(N)cc2)c1  NCCc1c[c]cc(-c2ccc(N)cc2)c1 + [H]  112.3
4-fluorophenyl       NCCc1cccc(-c2ccc(F)cc2)c1  NCCc1c[c]cc(-c2ccc(F)cc2)c1 + [H]  112.5
mercapto             NCCc1cccc(S)c1             NCCc1c[c]cc(S)c1 + [H]             112.5
chloro               NCCc1cccc(Cl)c1            NCCc1c[c]cc(Cl)c1 + [H]            112.7
dimethoxyphosphoryl  COP(=O)(OC)c1cccc(CCN)c1   COP(=O)(OC)c1c[c]cc(CCN)c1 + [H]   112.7
methoxycarbonyl      COC(=O)c1cccc(CCN)c1       COC(=O)c1c[c]cc(CCN)c1 + [H]       112.8
formyl               NCCc1cccc(C=O)c1           NCCc1c[c]cc(C=O)c1 + [H]           112.8

substituent  molecule                 product                           bond dissociation enthalpy (kcal/mol)
chloro       NN1CCC(Cl)CC1            NN1C[CH]C(Cl)CC1 + [H]            99.3
ethyl        CCC1CCN(N)CC1            CCC1[CH]CN(N)CC1 + [H]            100.3
formyl       NN1CCC(C=O)CC1           NN1C[CH]C(C=O)CC1 + [H]           100.3
nitro        NN1CCC([N+](=O)[O-])CC1  NN1C[CH]C([N+](=O)[O-])CC1 + [H]  100.4
acetyl       CC(=O)C1CCN(N)CC1        CC(=O)C1[CH]CN(N)CC1 + [H]        100.6
vinyl        C=CC1CCN(N)CC1           C=CC1[CH]CN(N)CC1 + [H]           100.6
hydroxy      NN1CCC(O)CC1             NN1C[CH]C(O)CC1 + [H]             100.8
methoxy      COC1CCN(N)CC1            COC1[CH]CN(N)CC1 + [H]            101.2

Proton affinity:

substituent        molecule               product                    proton affinity (kcal/mol)
bromo              C=CNC(=O)NBr           C=CNC(=[OH+])NBr           204.2
H                  C=CNC(N)=O             C=CNC(N)=[OH+]             210.1
methyl             C=CNC(=O)NC            C=CNC(=[OH+])NC            214.5
4-fluorophenyl     C=CNC(=O)Nc1ccc(F)cc1  C=CNC(=[OH+])Nc1ccc(F)cc1  214.7
amino              C=CNC(=O)NN            C=CNC(=[OH+])NN            214.9
dimethylphosphino  C=CNC(=O)NP(C)C        C=CNC(=[OH+])NP(C)C        217.7